# Conformers of COC(=O)[C@H]1CNC[C@@H]2CCCC[C@@H]21 (calculated, gas phase, atoms numbered as in the SMILES, hydrogens last, machine-learned potential, ±0.004 eV)

conformer	shape	relative energy (eV)
1	C1-O2-C3-O4 -1°; O2-C3-C5-C6 170°; C3 on C5 axial; C10 on C9 equatorial; C13 on C14 axial; C8 on C9 axial; C5 on C14 equatorial	0.000
2	C1-O2-C3-O4 -2°; O2-C3-C5-C6 42°; C3 on C5 axial; C10 on C9 equatorial; C13 on C14 axial; C8 on C9 axial; C5 on C14 equatorial	0.045
3	C1-O2-C3-O4 -1°; O2-C3-C5-C6 111°	0.232
4	C1-O2-C3-O4 0°; O2-C3-C5-C6 -63°	0.262